Conformers (calculated, isolated molecules, atoms numbered as in the SMILES, hydrogens last, ±0.004 eV)

CO[C@@H]1CCN(O)C(=O)C1:

conformer: shape | energy above the lowest (eV)
- 1: C1-O2-C3-C4 -164°; C5-N6-O7-H19 -157°; hydrogen bond O7-H···O9 1.91 Å | 0.000
- 2: C1-O2-C3-C4 -169°; C5-N6-O7-H19 160°; hydrogen bond O7-H···O9 1.90 Å | 0.026
- 3: C1-O2-C3-C4 -76°; C5-N6-O7-H19 159°; hydrogen bond O7-H···O9 1.90 Å | 0.034
- 4: C1-O2-C3-C4 61°; C5-N6-O7-H19 159°; hydrogen bond O7-H···O9 1.90 Å | 0.130

CO[C@@H]1CCN(OC)C(=O)C1:

- 1: C1-O2-C3-C4 -170°; C5-N6-O7-C8 130° | 0.000
- 2: C1-O2-C3-C4 -169°; C5-N6-O7-C8 -129° | 0.024
- 3: C1-O2-C3-C4 -70°; C5-N6-O7-C8 -94° | 0.053
- 4: C1-O2-C3-C4 65°; C5-N6-O7-C8 -130° | 0.130
- 5: C1-O2-C3-C4 -162°; C5-N6-O7-C8 133° | 0.170

CO[C@@H]1CCNC(=O)C1:

- 1: C1-O2-C3-C4 -167° | 0.000
- 2: C1-O2-C3-C4 -170° | 0.024
- 3: C1-O2-C3-C4 63° | 0.127
- 4: C1-O2-C3-C4 -80° | 0.136
- 5: C1-O2-C3-C4 100° | 0.189